## Hydration of the carbonyl group with O by substituent, calculated (isolated molecules, 298.15 K, from a machine-learned potential, ±3 kJ/mol)

substituent: molecule; product; reaction enthalpy (kJ/mol)
4-methoxyphenyl: COc1ccc(C(=O)CC(=O)O)cc1; COc1ccc(C(O)(O)CC(=O)O)cc1; -22.6
4-aminophenyl: Nc1ccc(C(=O)CC(=O)O)cc1; Nc1ccc(C(O)(O)CC(=O)O)cc1; -18.4
carboxy: O=C(O)CC(=O)C(=O)O; O=C(O)CC(O)(O)C(=O)O; -45.1
cyclopropyl: O=C(O)CC(=O)C1CC1; O=C(O)CC(O)(O)C1CC1; -26.7
4-(trifluoromethyl)phenyl: O=C(O)CC(=O)c1ccc(C(F)(F)F)cc1; O=C(O)CC(O)(O)c1ccc(C(F)(F)F)cc1; -36.2
hydroxymethyl: O=C(O)CC(=O)CO; O=C(O)CC(O)(O)CO; -44.3
fluoromethyl: O=C(O)CC(=O)CF; O=C(O)CC(O)(O)CF; -43.4
H: O=CCC(=O)O; O=C(O)CC(O)O; -46.5
propargyl: C#CCC(=O)CC(=O)O; C#CCC(O)(O)CC(=O)O; -40.3
2-thienyl: O=C(O)CC(=O)c1cccs1; O=C(O)CC(O)(O)c1cccs1; -21.3
difluoromethyl: O=C(O)CC(=O)C(F)F; O=C(O)CC(O)(O)C(F)F; -58.8
methyl: CC(=O)CC(=O)O; CC(O)(O)CC(=O)O; -38.1
dimethylphosphino: CP(C)C(=O)CC(=O)O; CP(C)C(O)(O)CC(=O)O; -28.2
trimethylsilyl: C[Si](C)(C)C(=O)CC(=O)O; C[Si](C)(C)C(O)(O)CC(=O)O; -35.2
isopropyl: CC(C)C(=O)CC(=O)O; CC(C)C(O)(O)CC(=O)O; -34.5
4-pyridyl: O=C(O)CC(=O)c1ccncc1; O=C(O)CC(O)(O)c1ccncc1; -38.3